**Conformers, calculated (gas phase, atoms numbered as in the SMILES, hydrogens last, ±0.4 kJ/mol)**

C#CN(OC#N)c1ncsn1

conformer: shape | energy above the lowest (kJ/mol)
1: C2-N3-O4-C5 -123°; C2-N3-C7-N8 -169° | 0.00
2: C2-N3-O4-C5 -124°; C2-N3-C7-N8 32° | 1.32

C#CN(c1cc([C@H](C)CNN)c(OC(F)(F)F)[nH]1)C(F)(F)F

1: C2-N3-C4-C5 -136°; C5-C6-C7-C8 45°; C6-C7-C9-N10 58°; C7-C9-N10-N11 179°; C9-N10-N11-H32 -85° | 0.00
2: C2-N3-C4-C5 -60°; C5-C6-C7-C8 45°; C6-C7-C9-N10 60°; C7-C9-N10-N11 175°; C9-N10-N11-H32 84° | 2.40
3: C2-N3-C4-C5 157°; C5-C6-C7-C8 57°; C6-C7-C9-N10 -172°; C7-C9-N10-N11 177°; C9-N10-N11-H32 -30° | 5.75
4: C2-N3-C4-C5 161°; C5-C6-C7-C8 56°; C6-C7-C9-N10 180°; C7-C9-N10-N11 -97°; C9-N10-N11-H32 -31° | 11.81
5: C2-N3-C4-C5 -123°; C5-C6-C7-C8 -130°; C6-C7-C9-N10 -173°; C7-C9-N10-N11 -93°; C9-N10-N11-H32 -87° | 13.10

C#CN(c1cc(F)cc(N(C)C)c1)[C@H](N)c1nnns1

1: C2-N3-C4-C5 -27°; C8-C9-N10-C11 15°; C2-N3-C14-N15 43°; N3-C14-N15-H32 62°; N3-C14-C16-N17 -118° | 0.00
2: C2-N3-C4-C5 -168°; C8-C9-N10-C11 166°; C2-N3-C14-N15 51°; N3-C14-N15-H32 49°; N3-C14-C16-N17 99° | 4.89
3: C2-N3-C4-C5 -159°; C8-C9-N10-C11 -164°; C2-N3-C14-N15 51°; N3-C14-N15-H32 61°; N3-C14-C16-N17 -115° | 6.90
4: C2-N3-C4-C5 162°; C8-C9-N10-C11 166°; C2-N3-C14-N15 40°; N3-C14-N15-H32 -68°; N3-C14-C16-N17 -153° | 10.99

C#CN(c1cc(F)ccc1P(C)C)[C@H]1C[C@H]2CCC[C@H]2[C@@H]1OC

1: C2-N3-C4-C5 -30°; C9-C10-P11-C12 -58°; C2-N3-C14-C15 -62°; C20-C21-O22-C23 73° | 0.00
2: C2-N3-C4-C5 -124°; C9-C10-P11-C12 74°; C2-N3-C14-C15 -60°; C20-C21-O22-C23 73° | 0.50
3: C2-N3-C4-C5 65°; C9-C10-P11-C12 -8°; C2-N3-C14-C15 58°; C20-C21-O22-C23 78° | 2.66
4: C2-N3-C4-C5 -34°; C9-C10-P11-C12 10°; C2-N3-C14-C15 -64°; C20-C21-O22-C23 169° | 7.79
5: C2-N3-C4-C5 -110°; C9-C10-P11-C12 57°; C2-N3-C14-C15 63°; C20-C21-O22-C23 77° | 10.59

C#CN(c1cc(F)ccc1P(C)C)[C@H]1C[C@H]2CCC[C@@H]2[C@H]1OC

1: C2-N3-C4-C5 -46°; C9-C10-P11-C12 6°; C2-N3-C14-C15 -58°; C20-C21-O22-C23 -68° | 0.00
2: C2-N3-C4-C5 -38°; C9-C10-P11-C12 111°; C2-N3-C14-C15 -56°; C20-C21-O22-C23 -151° | 1.57
3: C2-N3-C4-C5 36°; C9-C10-P11-C12 -3°; C2-N3-C14-C15 -63°; C20-C21-O22-C23 -158° | 8.56
4: C2-N3-C4-C5 -33°; C9-C10-P11-C12 58°; C2-N3-C14-C15 -56°; C20-C21-O22-C23 -151° | 8.85
5: C2-N3-C4-C5 126°; C9-C10-P11-C12 -72°; C2-N3-C14-C15 -57°; C20-C21-O22-C23 -167° | 12.88

C#CN(c1cc(F)ccc1P(C)C)[C@H]1C[C@H]2CCC[C@@H]2[C@@H]1OC

1: C2-N3-C4-C5 -37°; C9-C10-P11-C12 8°; C2-N3-C14-C15 -62°; C20-C21-O22-C23 170° | 0.00
2: C2-N3-C4-C5 -37°; C9-C10-P11-C12 8°; C2-N3-C14-C15 -62°; C20-C21-O22-C23 90° | 4.36
3: C2-N3-C4-C5 -28°; C9-C10-P11-C12 44°; C2-N3-C14-C15 -61°; C20-C21-O22-C23 169° | 6.67
4: C2-N3-C4-C5 67°; C9-C10-P11-C12 -8°; C2-N3-C14-C15 48°; C20-C21-O22-C23 167° | 9.31
5: C2-N3-C4-C5 -69°; C9-C10-P11-C12 9°; C2-N3-C14-C15 178°; C20-C21-O22-C23 167° | 9.35